Enthalpies of isomers, calculated (gas phase, 298.15 K)

**C16H15NO (±3 kJ/mol)**

| isomer | ΔH relative to the lowest isomer listed (kJ/mol) |
| --- | --- |
| NC(=O)C/C=C/c1cccc(-c2ccccc2)c1 | 0 |
| NC(=O)c1cccc(/C=C\Cc2ccccc2)c1 | 8 |
| C=Cc1cccc(C(=O)NCc2ccccc2)c1 | 36 |
| C=CCNC(=O)c1cccc(-c2ccccc2)c1 | 37 |
| C=C[C@@H](NC(=O)c1ccccc1)c1ccccc1 | 48 |
| C=C/C=C(/C(=O)c1ccc(C#N)cc1)C1CCC1 | 229 |

**C11H10F3N (±3 kJ/mol)**

| isomer | ΔH relative to the lowest isomer listed (kJ/mol) |
| --- | --- |
| N#Cc1ccc(CCCC(F)(F)F)cc1 | 0 |
| N#C[C@@H](CCc1ccccc1)C(F)(F)F | 22 |
| Nc1ccc(/C=C/C=C/C(F)(F)F)cc1 | 69 |
| N/C=C/C=C/c1ccc(C(F)(F)F)cc1 | 72 |
| C=CC(=N)Cc1ccc(C(F)(F)F)cc1 | 82 |
| C=CC/N=C/c1ccc(C(F)(F)F)cc1 | 113 |
| Nc1ccc([C@@H]2C=C(C(F)(F)F)C2)cc1 | 133 |
| FC(F)(F)/C=C/[C@@H]1C[C@H]1c1ccncc1 | 150 |
| FC(F)(F)/C=C(/c1ccncc1)C1CC1 | 159 |

**C12H17N (±1 kJ/mol)**

| isomer | ΔH relative to the lowest isomer listed (kJ/mol) |
| --- | --- |
| NCC/C=C/CCc1ccccc1 | 0 |
| NCC/C=C\CCc1ccccc1 | 6 |

**C7H3ClF3NO2 (±3 kJ/mol)**

| isomer | ΔH relative to the lowest isomer listed (kJ/mol) |
| --- | --- |
| O=Cc1ncc(C(F)(F)F)c(O)c1Cl | 0 |
| O=[N+]([O-])c1ccc(C(F)(F)F)cc1Cl | 235 |

**C19H24O2 (±1.3 kJ/mol)**

| isomer | ΔH relative to the lowest isomer listed (kJ/mol) |
| --- | --- |
| c1ccc2c(OC[C@@H]3CC[C@H]4CCCC[C@@H]4C3)coc2c1 | 0 |
| c1ccc2c(OC[C@@H]3CC[C@@H]4CCCC[C@H]4C3)coc2c1 | 6 |
| c1ccc2c(OC[C@@H]3CC[C@H]4CCCC[C@H]4C3)coc2c1 | 12 |
| c1ccc2c(OC[C@@H]3CC[C@@H]4CCCC[C@@H]4C3)coc2c1 | 39 |

**C13H16O3 (±1.1 kJ/mol)**

| isomer | ΔH relative to the lowest isomer listed (kJ/mol) |
| --- | --- |
| CCCC(=O)/C=C(\O)c1ccc(OC)cc1 | 0 |
| CCCC(=O)/C=C(/O)c1ccc(OC)cc1 | 58 |